Calculated geometry and vibrations (isolated molecules, Å, at the energy minimum)

**CN[C@H]1CCC[C@](NN)(N(C)c2nnno2)[C@H]2[C@H]1[C@@H]2[Si](C)(C)CBr, C14H28BrN7OSi**

52
C14H28BrN7OSi
Si 1.817 0.993 1.910
H 1.904 3.359 1.263
H -0.841 -4.196 -0.855
H -0.804 -3.585 1.327
C 3.253 0.338 0.923
H 0.955 -0.233 -0.661
H -1.660 1.065 0.200
H 4.177 0.459 1.490
Br 3.484 0.516 4.574
C -0.936 0.301 -2.645
N 1.260 2.175 -1.147
H 3.352 0.871 -0.021
H 1.521 1.423 -1.774
C 1.914 2.825 2.212
H -2.592 -0.198 -1.360
H -0.030 -2.015 1.660
C 1.729 3.433 -1.715
N -0.037 -2.363 -1.202
C 1.845 0.117 3.586
C 0.148 0.484 1.228
C -0.187 2.146 -0.948
C -2.940 -2.449 0.275
H 2.794 3.357 -1.926
C -0.585 1.107 0.063
C -0.988 1.784 -2.218
H 0.096 -0.039 -2.764
H 1.216 3.726 -2.638
N -4.674 -3.628 0.528
C -0.978 -2.528 1.542
H 1.588 4.231 -0.986
C 0.024 -0.236 -0.110
H -1.540 -2.471 2.470
H -0.356 -3.915 -2.397
H -2.035 2.057 -2.060
N -0.800 -3.500 -1.591
H 1.030 0.432 4.236
N -1.733 -1.868 0.473
H 3.132 -0.726 0.709
N -4.957 -2.883 -0.427
H 2.827 3.083 2.748
O -3.797 -2.039 -0.644
H 1.815 -0.967 3.499
H 1.066 3.165 2.808
N -3.422 -3.423 1.024
H -0.477 3.145 -0.615
C -0.895 -1.327 -0.631
H -0.559 0.164 1.989
C -1.721 -0.703 -1.774
H -1.369 0.255 -3.646
H -0.632 2.402 -3.047
H -2.093 -1.514 -2.396
H 0.688 -2.610 -0.537

Harmonic vibrations (cm^-1): 28, 31, 35, 53, 61, 67, 79, 90, 101, 126, 133, 137, 144, 155, 158, 167, 170, 190, 205, 210, 220, 222, 241, 255, 264, 281, 300, 314, 327, 337, 353, 375, 394, 415, 435, 461, 488, 523, 571, 585, 606, 624, 644, 650, 657, 673, 684, 704, 709, 742, 753, 768, 775, 784, 823, 829, 833, 844, 857, 867, 900, 906, 925, 959, 977, 979, 1007, 1014, 1018, 1034, 1069, 1076, 1082, 1093, 1095, 1113, 1124, 1147, 1152, 1154, 1156, 1160, 1163, 1169, 1180, 1218, 1233, 1235, 1263, 1278, 1281, 1282, 1302, 1303, 1310, 1327, 1370, 1374, 1378, 1387, 1396, 1418, 1431, 1450, 1454, 1456, 1460, 1466, 1466, 1474, 1479, 1488, 1491, 1495, 1497, 1501, 1504, 1504, 1512, 1527, 1596, 1679, 2988, 3019, 3029, 3033, 3034, 3035, 3038, 3065, 3069, 3071, 3074, 3085, 3106, 3107, 3114, 3119, 3125, 3130, 3131, 3134, 3136, 3136, 3160, 3176, 3470, 3482, 3507, 3591
Zero-point energy: 273.9 kcal/mol
Entropy at 298.15 K (vibrations below 60 cm^-1 counted as 60): 742.9 J/(mol K)
Rotational constants (GHz): 0.255, 0.104, 0.083

**CN[C@H]1CCC[C@@](NN)(N(C)c2nnno2)[C@H]2[C@H]1[C@@H]2[Si](C)(C)CBr, C14H28BrN7OSi**

52
C14H28BrN7OSi
C -0.022 0.062 -0.312
H -0.617 -1.424 -2.805
C 0.603 -3.272 2.451
H -2.231 -2.871 -1.390
H 1.717 -2.868 0.262
H -0.954 2.374 0.166
Si 1.891 0.944 1.777
C -1.503 -2.164 -0.990
H -0.022 0.119 3.126
H 0.219 -3.325 -1.547
H -2.272 -0.922 -2.582
N -4.441 2.547 -3.288
H -0.649 -0.084 0.556
H 1.671 -3.469 2.542
H -0.395 2.794 -2.960
N -1.961 1.218 -1.251
O -3.812 2.385 -1.988
C 1.046 -0.955 -0.458
N 0.275 2.250 -2.424
H -0.575 -3.893 -0.094
H 1.917 0.994 -0.725
N 0.037 0.854 -2.622
C 3.155 -0.290 2.423
H 2.724 -1.278 2.554
H 3.595 2.557 0.977
Br 3.814 0.247 4.186
H 4.036 -0.359 1.789
H 1.349 -1.092 -1.490
H -0.431 0.704 -3.508
H 2.028 3.338 1.182
C -1.329 -1.065 -2.058
H -1.975 -1.750 -0.094
N -3.760 1.887 -4.091
H 3.034 2.988 2.593
H -0.291 1.785 2.578
H -0.579 -1.833 1.666
H 1.191 2.451 -2.801
N 0.402 -2.081 1.635
C -0.810 0.316 -1.573
N -2.691 1.262 -3.521
C 0.805 -2.265 0.243
C 0.455 1.083 2.957
C -2.775 1.593 -2.240
C -1.959 2.005 -0.017
H 0.128 -4.175 2.049
H -2.293 1.410 0.831
H 0.807 1.462 3.918
C 2.716 2.612 1.620
H -2.631 2.849 -0.131
C 1.404 0.429 0.047
C -0.252 -2.990 -0.619
H 0.210 -3.094 3.450

Harmonic vibrations (cm^-1): 26, 31, 41, 52, 68, 77, 84, 97, 102, 117, 119, 123, 141, 144, 153, 159, 164, 167, 189, 202, 212, 219, 237, 257, 259, 282, 293, 307, 313, 335, 344, 368, 404, 406, 436, 444, 460, 556, 576, 587, 597, 614, 651, 653, 657, 668, 687, 692, 700, 742, 748, 768, 776, 798, 823, 830, 837, 845, 852, 866, 901, 911, 933, 972, 978, 995, 1012, 1013, 1024, 1041, 1065, 1072, 1077, 1093, 1095, 1106, 1123, 1143, 1147, 1149, 1158, 1161, 1167, 1176, 1196, 1214, 1224, 1233, 1264, 1277, 1290, 1293, 1304, 1308, 1320, 1333, 1372, 1376, 1381, 1388, 1395, 1406, 1430, 1450, 1456, 1460, 1460, 1463, 1466, 1476, 1479, 1484, 1488, 1494, 1500, 1503, 1506, 1522, 1527, 1550, 1644, 1678, 2988, 3019, 3022, 3025, 3032, 3034, 3045, 3054, 3066, 3070, 3073, 3086, 3104, 3110, 3116, 3118, 3120, 3129, 3131, 3133, 3141, 3164, 3168, 3171, 3455, 3500, 3510, 3569
Zero-point energy: 273.9 kcal/mol
Entropy at 298.15 K (vibrations below 60 cm^-1 counted as 60): 746.5 J/(mol K)
Rotational constants (GHz): 0.364, 0.091, 0.081